# Vibrations, computed (gas phase, harmonic)

## C=CO[C@@H](/C=C/C(=C)C)Oc1ccccc1, C14H16O2

Vibrational wavenumbers, cm⁻¹: 29, 37, 49, 73, 82, 134, 162, 172, 189, 216, 220, 236, 293, 319, 404, 420, 430, 447, 504, 520, 535, 554, 622, 649, 692, 705, 710, 735, 768, 836, 841, 852, 852, 883, 908, 918, 963, 980, 988, 997, 999, 999, 1012, 1021, 1042, 1046, 1066, 1069, 1102, 1152, 1171, 1192, 1218, 1277, 1280, 1322, 1325, 1351, 1356, 1357, 1397, 1409, 1417, 1449, 1450, 1490, 1490, 1506, 1532, 1636, 1650, 1667, 1682, 1711, 2995, 3035, 3097, 3134, 3146, 3169, 3176, 3183, 3184, 3191, 3204, 3208, 3214, 3214, 3238, 3270
Zero-point energy: 696.4 kJ/mol
Entropy at 298.15 K (vibrations below 60 cm^-1 counted as 60): 526.1 J/(mol K)
Rotational constants (GHz): 0.628, 0.368, 0.257

## C=CO[C@@H](/C=C\C(=C)C)Oc1ccccc1, C14H16O2

Vibrational wavenumbers, cm⁻¹: 18, 43, 53, 59, 70, 128, 138, 163, 186, 209, 236, 260, 328, 355, 369, 389, 420, 446, 515, 537, 562, 611, 615, 645, 664, 703, 712, 724, 765, 797, 835, 839, 846, 862, 906, 938, 978, 980, 989, 992, 997, 998, 1011, 1016, 1031, 1047, 1069, 1104, 1118, 1138, 1170, 1199, 1229, 1246, 1268, 1282, 1326, 1354, 1360, 1372, 1410, 1414, 1448, 1456, 1463, 1488, 1492, 1502, 1533, 1639, 1651, 1674, 1681, 1700, 3031, 3068, 3091, 3131, 3141, 3143, 3176, 3184, 3185, 3191, 3204, 3208, 3211, 3216, 3235, 3270
Zero-point energy: 696.6 kJ/mol
Entropy at 298.15 K (vibrations below 60 cm^-1 counted as 60): 528.0 J/(mol K)
Rotational constants (GHz): 0.845, 0.326, 0.289

## OCC[C@@H](O)Cc1cccnn1, C8H12N2O2

Vibrational wavenumbers, cm⁻¹: 30, 54, 72, 161, 183, 205, 269, 314, 339, 375, 417, 473, 488, 547, 550, 642, 691, 703, 772, 786, 816, 851, 902, 914, 958, 964, 1013, 1022, 1049, 1070, 1094, 1113, 1116, 1132, 1177, 1203, 1216, 1239, 1242, 1280, 1305, 1350, 1385, 1395, 1411, 1431, 1457, 1472, 1476, 1478, 1490, 1522, 1602, 1631, 2981, 3021, 3040, 3052, 3079, 3089, 3100, 3194, 3202, 3216, 3608, 3744
Zero-point energy: 527.4 kJ/mol
Entropy at 298.15 K (vibrations below 60 cm^-1 counted as 60): 435.3 J/(mol K)
Rotational constants (GHz): 1.806, 0.532, 0.508

## c1onnc1S[C@@H]1CCCOC[C@@H]1N[C@H]1CCCc2conc21, C15H20N4O3S

Vibrational wavenumbers, cm⁻¹: 21, 25, 35, 48, 62, 68, 83, 94, 122, 165, 193, 228, 237, 264, 296, 299, 316, 335, 355, 362, 381, 400, 407, 454, 488, 499, 511, 552, 572, 581, 600, 630, 662, 691, 693, 712, 757, 759, 780, 813, 834, 856, 860, 873, 881, 896, 906, 913, 941, 957, 960, 983, 992, 1011, 1016, 1027, 1041, 1063, 1091, 1102, 1122, 1133, 1140, 1147, 1161, 1162, 1187, 1194, 1198, 1214, 1224, 1243, 1267, 1271, 1288, 1293, 1304, 1307, 1334, 1340, 1347, 1357, 1369, 1375, 1381, 1388, 1393, 1405, 1413, 1420, 1442, 1445, 1481, 1482, 1486, 1492, 1497, 1500, 1508, 1512, 1517, 1555, 1652, 2988, 3011, 3020, 3029, 3034, 3039, 3039, 3051, 3066, 3074, 3086, 3088, 3092, 3094, 3100, 3102, 3106, 3267, 3290, 3518
Zero-point energy: 925.9 kJ/mol
Entropy at 298.15 K (vibrations below 60 cm^-1 counted as 60): 613.8 J/(mol K)
Rotational constants (GHz): 0.431, 0.137, 0.124

## c1onnc1S[C@@H]1CCCOC[C@H]1N[C@@H]1CCCc2conc21, C15H20N4O3S

Vibrational wavenumbers, cm⁻¹: 18, 24, 42, 52, 64, 70, 81, 105, 108, 168, 206, 217, 226, 247, 278, 301, 307, 317, 354, 367, 377, 400, 409, 436, 465, 507, 513, 524, 544, 577, 600, 614, 628, 663, 690, 707, 718, 765, 781, 830, 839, 855, 861, 872, 894, 902, 919, 923, 944, 953, 958, 983, 1008, 1012, 1015, 1047, 1070, 1078, 1102, 1116, 1135, 1142, 1151, 1155, 1164, 1168, 1180, 1183, 1203, 1214, 1228, 1260, 1262, 1267, 1288, 1293, 1305, 1312, 1341, 1350, 1357, 1363, 1370, 1378, 1386, 1391, 1398, 1402, 1409, 1425, 1436, 1442, 1474, 1488, 1492, 1494, 1496, 1499, 1501, 1506, 1512, 1554, 1653, 2976, 3003, 3012, 3015, 3024, 3032, 3037, 3037, 3052, 3063, 3084, 3089, 3093, 3094, 3096, 3101, 3102, 3267, 3294, 3527
Zero-point energy: 925.2 kJ/mol
Entropy at 298.15 K (vibrations below 60 cm^-1 counted as 60): 614.5 J/(mol K)
Rotational constants (GHz): 0.325, 0.211, 0.165

## C[C@@]1(N)NCCC[C@@H](N)[C@@H]1/N=N/c1ccncn1, C11H19N7

Vibrational wavenumbers, cm⁻¹: 28, 42, 46, 92, 115, 118, 167, 210, 232, 238, 252, 264, 282, 299, 305, 314, 348, 371, 381, 417, 423, 449, 476, 517, 549, 559, 584, 613, 663, 694, 720, 800, 801, 825, 857, 871, 877, 894, 923, 932, 955, 961, 980, 1003, 1005, 1019, 1043, 1074, 1088, 1095, 1101, 1117, 1130, 1160, 1180, 1183, 1202, 1224, 1236, 1244, 1272, 1284, 1304, 1308, 1326, 1336, 1353, 1372, 1389, 1399, 1409, 1414, 1418, 1426, 1481, 1494, 1497, 1498, 1502, 1516, 1525, 1587, 1611, 1618, 1646, 1656, 2998, 3024, 3031, 3036, 3047, 3050, 3057, 3074, 3098, 3107, 3138, 3182, 3194, 3229, 3479, 3480, 3555, 3567, 3570
Zero-point energy: 832.0 kJ/mol
Entropy at 298.15 K (vibrations below 60 cm^-1 counted as 60): 542.5 J/(mol K)
Rotational constants (GHz): 0.979, 0.218, 0.197